Relaxed molecules, computed positions (Å). Atoms in the order of the SMILES, hydrogens last

## C=C/C=C/C=C/CC(=O)O

atom x y z
C1 -1.922 -0.863 -4.217
C2 -1.853 -0.987 -2.885
C3 -0.957 -0.211 -2.052
C4 -0.870 -0.354 -0.715
C5 0.035 0.413 0.113
C6 0.141 0.262 1.440
C7 1.074 1.062 2.285
C8 1.950 0.202 3.159
O9 1.803 -0.971 3.372
O10 2.941 0.926 3.719
H11 -2.602 -1.462 -4.804
H12 -1.293 -0.159 -4.745
H13 -2.492 -1.701 -2.380
H14 -0.323 0.515 -2.549
H15 -1.502 -1.083 -0.219
H16 0.661 1.144 -0.391
H17 -0.466 -0.479 1.947
H18 0.523 1.719 2.966
H19 1.709 1.710 1.681
H20 3.439 0.315 4.278

Angles: C1–C2–C3 124°, C2–C3–C4 124°, C3–C4–C5 124°, C4–C5–C6 124°, C5–C6–C7 123°, C6–C7–C8 113°, C7–C8–O9 126°, C7–C8–O10 111°, O9–C8–O10 123°

## CB(C)CN

atom x y z
C1 1.028 -1.282 1.024
B2 0.161 -0.371 0.089
C3 -0.227 -0.837 -1.355
C4 -0.285 1.038 0.617
N5 -1.187 1.794 -0.252
H6 0.444 -2.173 1.276
H7 1.347 -0.815 1.956
H8 1.909 -1.657 0.498
H9 -0.024 -1.887 -1.561
H10 0.360 -0.248 -2.071
H11 -1.271 -0.613 -1.581
H12 0.641 1.578 0.881
H13 -0.782 0.872 1.581
H14 -1.309 2.740 0.083
H15 -0.804 1.864 -1.185

Angles: C1–B2–C3 121°, C1–B2–C4 119°, C3–B2–C4 120°, B2–C4–N5 116°